# Calculated effects of one substituent (isolated molecules, 298.15 K, ±2 kJ/mol)

## Bond dissociation enthalpy

substituent     molecule           product                     bond dissociation enthalpy (kJ/mol)
chloro          NC(CO)CCl          NC([CH]O)CCl + [H]          391
fluoro          NC(CO)CF           NC([CH]O)CF + [H]           392
vinyl           C=CCC(N)CO         C=CCC(N)[CH]O + [H]         390
hydroxy         NC(CO)CO           NC([CH]O)CO + [H]           391
phenyl          NC(CO)Cc1ccccc1    NC([CH]O)Cc1ccccc1 + [H]    395
ethynyl         C#CCC(N)CO         C#CCC(N)[CH]O + [H]         393
hydroxymethyl   NC(CO)CCO          NC([CH]O)CCO + [H]          398
methylsulfonyl  CS(=O)(=O)CC(N)CO  CS(=O)(=O)CC(N)[CH]O + [H]  400

## Deprotonation enthalpy

substituent    molecule                 product                     deprotonation enthalpy (kJ/mol)
bromo          OC(CBr)CCc1ccccc1        [O-]C(CBr)CCc1ccccc1        1499
hydroxy        OCC(O)CCc1ccccc1         [O-]C(CO)CCc1ccccc1         1502
phenyl         OC(CCc1ccccc1)Cc1ccccc1  [O-]C(CCc1ccccc1)Cc1ccccc1  1523
chloro         OC(CCl)CCc1ccccc1        [O-]C(CCl)CCc1ccccc1        1505
acetyl         CC(=O)CC(O)CCc1ccccc1    CC(=O)CC([O-])CCc1ccccc1    1509
hydroxymethyl  OCCC(O)CCc1ccccc1        [O-]C(CCO)CCc1ccccc1        1492
dimethylamino  CN(C)CC(O)CCc1ccccc1     CN(C)CC([O-])CCc1ccccc1     1538
cyano          N#CCC(O)CCc1ccccc1       N#CCC([O-])CCc1ccccc1       1485

## Proton affinity

substituent      molecule                product                     proton affinity (kJ/mol)
acetoxy          CC(=O)Oc1cnc(Br)cn1     CC(=O)Oc1cnc(Br)c[nH+]1     879
carbamoyl        NC(=O)c1cnc(Br)cn1      NC(=O)c1cnc(Br)c[nH+]1      861
H                Brc1cnccn1              Brc1c[nH+]ccn1              859
acetyl           CC(=O)c1cnc(Br)cn1      CC(=O)c1cnc(Br)c[nH+]1      867
vinyl            C=Cc1cnc(Br)cn1         C=Cc1cnc(Br)c[nH+]1         875
methoxycarbonyl  COC(=O)c1cnc(Br)cn1     COC(=O)c1cnc(Br)c[nH+]1     879
tert-butyl       CC(C)(C)c1cnc(Br)cn1    CC(C)(C)c1cnc(Br)c[nH+]1    894
methylsulfonyl   CS(=O)(=O)c1cnc(Br)cn1  CS(=O)(=O)c1cnc(Br)c[nH+]1  841